**Geometry, computed (gas phase, Å, at the energy minimum)**

44
C13H21BN3O5P
C 1.082 -2.242 -0.594
H -0.223 0.960 -2.526
H 4.453 -4.165 -2.861
H -0.162 2.086 1.203
C -1.485 0.363 1.459
O -1.787 2.622 -2.237
H 1.731 -4.115 0.513
H -3.104 3.924 2.463
O 2.225 -4.335 -0.292
H -2.587 4.260 -3.787
C 2.075 -3.230 -1.146
H 3.587 -1.249 0.700
C -3.635 3.645 1.560
N -0.162 -1.625 1.248
C -0.241 -0.258 -0.717
H -2.776 -1.207 2.228
H 5.765 -3.452 -1.924
C -2.773 3.899 0.366
N 0.679 -2.469 0.644
H -2.846 0.322 3.115
C 4.204 -2.024 0.246
H -1.207 2.174 2.613
C 4.724 -3.770 -1.882
H 0.181 1.083 2.627
B -2.735 3.589 -1.980
H -1.464 -0.763 3.311
C -0.686 0.866 -1.547
H 0.981 -0.974 -2.333
C -0.619 -0.547 0.624
P 3.681 -2.317 -1.486
H 4.133 -2.936 0.839
C 0.637 -1.134 -1.319
O -1.635 4.282 0.383
H 1.722 -3.578 -2.122
H 5.236 -1.675 0.243
N -1.580 1.707 -1.194
O -3.440 3.672 -0.791
H -3.899 2.588 1.590
C -2.183 -0.371 2.597
H 4.609 -4.550 -1.132
H -4.559 4.213 1.471
O -3.066 4.436 -2.975
H -2.238 0.796 0.801
C -0.611 1.498 2.002

Structure: CC(=O)OB(O)O/N=C/c1cc([C@H](O)P(C)C)nnc1C(C)C

44
C13H21BN3O5P
O 1.667 1.169 0.074
O -1.458 -4.263 -0.181
H 4.281 1.121 1.788
C -0.983 -1.926 -0.493
H -2.283 -3.752 -0.155
C 5.012 4.490 -0.130
C -2.182 0.450 -0.756
H 1.590 -5.332 2.162
C 1.033 -5.115 1.252
P 0.766 -3.304 1.142
O 3.453 2.748 0.111
N 1.106 2.037 -0.870
C -0.775 0.402 -0.908
O 3.427 0.763 1.508
H 1.629 -5.450 0.404
H -0.816 -2.064 2.511
H -2.300 2.562 -0.655
O 5.333 2.634 1.356
C -0.164 -0.822 -0.757
C -0.035 1.624 -1.275
H -4.060 1.074 -2.650
H -0.488 2.302 -1.987
H -3.919 2.832 -2.520
B 2.883 1.565 0.584
H 6.009 4.793 0.169
C -0.446 -3.088 2.500
H 4.951 4.368 -1.208
H 0.905 -0.939 -0.839
C -0.429 -3.314 -0.306
H 0.086 -5.653 1.263
N -2.897 -0.635 -0.492
C -2.963 1.734 -0.915
C -4.174 1.791 0.009
H 0.182 -3.563 -1.181
C -3.391 1.890 -2.376
H -1.284 -3.777 2.396
H -3.880 1.670 1.051
H -4.879 1.000 -0.234
H 0.058 -3.273 3.448
H -2.539 1.868 -3.057
H 4.286 5.249 0.154
H -4.671 2.754 -0.100
N -2.296 -1.821 -0.370
C 4.652 3.202 0.537

Structure: CC(=O)OB(O)O/N=C\c1cc([C@H](O)P(C)C)nnc1C(C)C

25
C7H15O2P
H -0.616 2.612 -1.700
H -0.934 1.361 0.537
H 0.760 2.143 -3.636
O 0.513 1.349 2.009
H 1.136 -3.089 1.272
H 2.200 1.760 -2.542
H -1.980 -1.756 -0.895
H -0.471 -3.825 1.192
C 0.143 1.176 0.661
H 1.509 -0.457 0.426
H 1.966 1.985 -0.122
H -2.789 -2.215 0.621
C 0.172 -3.056 0.767
H 0.761 3.175 0.358
H -2.603 -0.508 0.206
H 0.312 -3.246 -0.296
H 0.093 0.631 2.510
C -2.131 -1.487 0.149
O -0.739 -1.104 2.487
C 1.162 2.054 -2.638
C 0.419 2.313 -1.563
P -0.574 -1.446 1.051
H 0.329 -0.343 -0.892
C 0.900 2.220 -0.151
C 0.463 -0.247 0.188

Structure: C=CC[C@H](O)CP(C)(C)=O

23
C8H11FNOP
C -1.164 2.027 -0.085
C -0.884 0.808 0.513
H 2.533 -1.418 0.161
H 0.253 1.465 -3.113
P 0.181 -1.829 0.568
C -0.624 -1.719 2.208
H 2.297 -2.422 1.599
H 0.923 -0.828 -3.187
H 0.710 -1.888 -1.926
H -1.937 3.756 0.035
H -0.373 -2.626 2.758
H 2.029 -0.664 1.689
C -0.193 -0.198 -0.166
H -0.289 -0.858 2.786
N 0.955 -0.941 -2.187
O -1.840 2.989 0.606
F -1.007 3.412 -1.963
C -0.055 1.255 -2.098
C -0.732 2.221 -1.386
H -1.223 0.662 1.529
C 0.217 0.028 -1.494
C 1.930 -1.549 1.059
H -1.706 -1.684 2.095

Structure: CP(C)c1cc(O)c(F)cc1N

43
C13H22ClN3O2Si2
H 3.525 5.441 1.274
C -0.534 -0.672 2.490
H -0.217 -4.410 -0.026
H -3.999 -4.227 -2.557
C 1.241 2.223 2.779
H -2.586 0.399 0.077
H -2.388 1.720 1.232
C 2.915 4.702 0.775
Si -0.069 -2.174 -0.988
N 1.401 2.847 -0.680
N 2.069 3.333 2.728
H 0.798 1.251 -1.414
H 0.616 -1.821 -3.319
H 0.417 -3.546 -2.962
H 0.388 -1.187 2.758
C 0.792 -2.597 -2.576
C -3.742 -3.261 -2.132
H -3.992 -2.472 -2.848
O -2.361 -3.271 -1.855
H -1.301 -1.420 2.288
Si -0.285 0.449 1.022
C -1.899 1.169 0.428
H 1.867 -2.680 -2.419
H -4.324 -3.100 -1.219
H -2.153 -1.206 -1.976
H 3.284 5.427 -1.216
C 2.781 4.688 -0.610
H 2.495 3.776 3.520
H 1.295 -3.630 0.467
C 1.461 2.797 0.651
C 0.830 1.848 1.529
H -0.868 -0.088 3.350
C 0.531 -0.440 -0.451
O 0.537 0.326 -1.613
C 0.228 -3.473 0.313
H -2.476 -1.842 -0.361
C 2.220 3.705 1.425
H 1.014 1.778 3.733
Cl 2.295 -0.762 0.119
N 2.063 3.800 -1.316
H -1.719 1.859 -0.397
H -0.220 -3.219 1.273
C -1.929 -2.039 -1.296

Structure: COC[Si](C)(C)[C@](O)(Cl)[Si](C)(C)c1c[nH]c2ccnnc12

29
C10H11N3O5
O -3.025 -1.674 1.189
H -0.516 -2.394 3.190
N -1.190 -0.474 1.658
O -3.762 0.882 1.326
H -0.477 2.328 0.583
H 1.512 2.964 -0.520
C -2.609 1.486 1.100
C 2.646 0.338 -2.304
O 3.736 -1.160 -3.668
H -3.668 -0.089 1.179
N -0.301 1.342 0.444
C 1.748 -0.636 -1.905
H 3.289 2.372 -2.149
C 1.584 1.957 -0.908
O -2.449 2.672 1.214
C 2.575 1.637 -1.814
C -1.466 0.555 0.654
H -1.797 0.038 -0.253
N 3.694 -0.007 -3.260
C 0.755 -0.312 -0.992
O 4.471 0.877 -3.595
H 0.064 -1.079 -0.672
C -1.959 -1.571 1.797
H -1.337 -3.560 2.133
C -1.459 -2.648 2.714
C 0.659 0.990 -0.487
H -2.214 -2.837 3.473
H 1.832 -1.634 -2.306
H -0.336 -0.366 2.178

Structure: CC(=O)N[C@H](Nc1ccc([N+](=O)[O-])cc1)C(=O)O